Computed isomers (isolated molecules, 298.15 K):

**C10H13NO (±0.2 kcal/mol)**

isomer                        enthalpy above the lowest of these (kcal/mol)
N[C@@H]1CO[C@H](c2ccccc2)C1   0.2
N[C@@H]1CO[C@@H](c2ccccc2)C1  0.0

**C11H14O2S (±0.6 kcal/mol)**

isomer                                enthalpy above the lowest of these (kcal/mol)
CC(C)[C@@H]1C(=O)OC[C@H]1c1cccs1      11.9
O=C(O)C[C@@H]1CC[C@H](c2cccs2)C1      5.3
CC(=O)O[C@@H](CC1CC1)c1cccs1          33.1
C=C[C@@H](c1ccc(OC)cc1)[S@](C)=O      57.7
C=C[C@@H](S/C=C\COC)c1ccco1           78.7
CS(=O)(=O)[C@@H]1CC[C@H]1c1ccccc1     36.9
C=C(CCO)CO/C=C\c1cccs1                58.7
C=C[C@@H](CO)OC/C=C/c1cccs1           61.6
CC(=O)O[C@@H]1CC[C@@H](c2cccs2)C1     10.8
O=C(O)[C@H]1CC[C@H](c2cccs2)CC1       0.0
COc1ccc([C@@H]2C[C@H]2[S@@](C)=O)cc1  62.6
CSC[C@@H](OC(C)=O)c1ccccc1            9.8